**Conformers (calculated, gas phase, atoms numbered as in the SMILES, hydrogens last, ±0.4 kJ/mol)**

N#Cc1ccc(/C=C\C=N\C(F)F)cc1

conformer: shape | relative energy (kJ/mol)
- 1: C5-C6-C7-C8 -41°; C7-C8-C9-N10 173°; C9-N10-C11-F12 9° | 0.0
- 2: C5-C6-C7-C8 140°; C7-C8-C9-N10 175°; C9-N10-C11-F12 -7° | 0.9
- 3: C5-C6-C7-C8 37°; C7-C8-C9-N10 18°; C9-N10-C11-F12 125° | 16.9

COC(=O)CC(=O)N(C)CCc1ccccc1

- 1: C1-O2-C3-O4 1°; O2-C3-C5-C6 60°; C3-C5-C6-O7 -111°; C5-C6-N8-C9 -2°; C6-N8-C10-C11 77° | 0.0
- 2: C1-O2-C3-O4 0°; O2-C3-C5-C6 -151°; C3-C5-C6-O7 98°; C5-C6-N8-C9 -2°; C6-N8-C10-C11 77° | 4.7
- 3: C1-O2-C3-O4 0°; O2-C3-C5-C6 142°; C3-C5-C6-O7 -93°; C5-C6-N8-C9 -180°; C6-N8-C10-C11 99° | 10.1
- 4: C1-O2-C3-O4 0°; O2-C3-C5-C6 159°; C3-C5-C6-O7 -97°; C5-C6-N8-C9 -180°; C6-N8-C10-C11 99° | 10.1
- 5: C1-O2-C3-O4 -6°; O2-C3-C5-C6 -84°; C3-C5-C6-O7 1°; C5-C6-N8-C9 11°; C6-N8-C10-C11 -82° | 10.2

OC[C@@H]1CCC[C@@H]1Cl

- 1: H9-O1-C2-C3 -79°; O1-C2-C3-C4 174° | 0.0
- 2: H9-O1-C2-C3 -172°; O1-C2-C3-C4 -177° | 2.3
- 3: H9-O1-C2-C3 61°; O1-C2-C3-C4 44° | 4.9
- 4: H9-O1-C2-C3 175°; O1-C2-C3-C4 -67° | 5.9
- 5: H9-O1-C2-C3 69°; O1-C2-C3-C4 -179° | 6.0

C=C[C@@]1(/C=N/O)CC[C@@](/C=N/O)(CN)CS1

- 1: C1-C2-C3-C4 112°; C2-C3-C4-N5 114°; C4-N5-O6-H21 180°; C8-C9-C10-N11 129°; C10-N11-O12-H27 -180°; C2 on C3 equatorial; C4 on C3 axial; C10 on C9 equatorial; C13 on C9 axial | 0.0
- 2: C1-C2-C3-C4 112°; C2-C3-C4-N5 111°; C4-N5-O6-H21 -179°; C8-C9-C10-N11 -20°; C10-N11-O12-H27 -178°; C2 on C3 equatorial; C4 on C3 axial; C10 on C9 equatorial; C13 on C9 axial | 9.1
- 3: C1-C2-C3-C4 -115°; C2-C3-C4-N5 -111°; C4-N5-O6-H21 180°; C8-C9-C10-N11 -117°; C10-N11-O12-H27 -180°; C2 on C3 equatorial; C4 on C3 axial; C10 on C9 equatorial; C13 on C9 axial | 13.0
- 4: C1-C2-C3-C4 -126°; C2-C3-C4-N5 126°; C4-N5-O6-H21 180°; C8-C9-C10-N11 -132°; C10-N11-O12-H27 -179°; C2 on C3 equatorial; C4 on C3 axial; C10 on C9 equatorial; C13 on C9 axial | 13.4
- 5: C1-C2-C3-C4 -15°; C2-C3-C4-N5 115°; C4-N5-O6-H21 -180°; C8-C9-C10-N11 127°; C10-N11-O12-H27 179° | 15.7

C=C[C@@]1(/C=N/O)CC[C@@](/C=N\O)(CN)CS1

- 1: C1-C2-C3-C4 -124°; C2-C3-C4-N5 124°; C4-N5-O6-H21 179°; C8-C9-C10-N11 66°; C10-N11-O12-H27 -180°; C2 on C3 equatorial; C4 on C3 axial; C10 on C9 equatorial; C13 on C9 axial | 0.0
- 2: C1-C2-C3-C4 114°; C2-C3-C4-N5 113°; C4-N5-O6-H21 -180°; C8-C9-C10-N11 -156°; C10-N11-O12-H27 178°; C2 on C3 equatorial; C4 on C3 axial; C10 on C9 equatorial; C13 on C9 axial | 0.0
- 3: C1-C2-C3-C4 -115°; C2-C3-C4-N5 -110°; C4-N5-O6-H21 -179°; C8-C9-C10-N11 177°; C10-N11-O12-H27 179°; C2 on C3 equatorial; C4 on C3 axial; C10 on C9 equatorial; C13 on C9 axial | 0.3
- 4: C1-C2-C3-C4 18°; C2-C3-C4-N5 -112°; C4-N5-O6-H21 180°; C8-C9-C10-N11 -59°; C10-N11-O12-H27 -179°; C2 on C3 equatorial; C4 on C3 axial; C10 on C9 equatorial; C13 on C9 axial | 1.3
- 5: C1-C2-C3-C4 126°; C2-C3-C4-N5 130°; C4-N5-O6-H21 180°; C8-C9-C10-N11 -176°; C10-N11-O12-H27 179° | 5.5

C=C[C@@]1(/C=N/O)CC[C@](/C=N\O)(CN)CS1

- 1: C1-C2-C3-C4 114°; C2-C3-C4-N5 112°; C4-N5-O6-H21 179°; C8-C9-C10-N11 -179°; C10-N11-O12-H27 -178°; C2 on C3 equatorial; C4 on C3 axial; C10 on C9 axial; C13 on C9 equatorial | 0.0
- 2: C1-C2-C3-C4 117°; C2-C3-C4-N5 115°; C4-N5-O6-H21 179°; C8-C9-C10-N11 175°; C10-N11-O12-H27 -179°; C2 on C3 equatorial; C4 on C3 axial; C10 on C9 axial; C13 on C9 equatorial | 3.3
- 3: C1-C2-C3-C4 -115°; C2-C3-C4-N5 -110°; C4-N5-O6-H21 -179°; C8-C9-C10-N11 -178°; C10-N11-O12-H27 -179°; C2 on C3 equatorial; C4 on C3 axial; C10 on C9 axial; C13 on C9 equatorial | 10.1
- 4: C1-C2-C3-C4 116°; C2-C3-C4-N5 115°; C4-N5-O6-H21 178°; C8-C9-C10-N11 173°; C10-N11-O12-H27 32°; C2 on C3 equatorial; C4 on C3 axial; C10 on C9 axial; C13 on C9 equatorial; hydrogen bond O12-H···N14 1.78 Å | 12.3
- 5: C1-C2-C3-C4 113°; C2-C3-C4-N5 110°; C4-N5-O6-H21 180°; C8-C9-C10-N11 -66°; C10-N11-O12-H27 179° | 12.6